Proton affinities (computed, isolated molecules, 298.15 K, from a machine-learned potential, ±0.5 kcal/mol):

CC(CCc1ccccc1)OS(C)(=O)=O

ion formed: atom; proton affinity (kcal/mol)
- CC(CCc1ccccc1)OS(C)(=O)=[OH+]: O; 204.6
- CC(CCc1ccccc1)[OH+]S(C)(=O)=O: O; 191.2

OB(O)CCCl

- OB([OH2+])CCCl: O; 186.3

C=Cc1ncccc1C(C)C

- C=Cc1[nH+]cccc1C(C)C: N; 230.3

COc1nc2ccc(F)cc2[nH]1

- COc1[nH]c2cc(F)ccc2[nH+]1: N; 223.6
- C[OH+]c1nc2ccc(F)cc2[nH]1: O; 172.1

CC(C)(C)CNC(=O)c1cccc(S)c1

- CC(C)(C)CNC(=[OH+])c1cccc(S)c1: O; 219.7
- CC(C)(C)CNC(=O)c1cccc([SH2+])c1: S; 189.7

NCNC(=O)CS

- [NH3+]CNC(=O)CS: N; 219.4
- NCNC(=[OH+])CS: O; 212.1

OB(O)c1ncc[nH]1

- OB(O)c1[nH]cc[nH+]1: N; 225.1